Reaction enthalpies from bond strengths, computed (gas phase, 298.15 K, bond dissociation enthalpies in kJ/mol, from a machine-learned potential, ±2 kJ/mol)

N#CCNS(=O)(=O)CCc1ccccc1 + F -> N#CCNS(=O)(=O)CF + Cc1ccccc1; broken C-C in N#CCNS(=O)(=O)CCc1ccccc1 351, F-H in F 570; formed C-F in N#CCNS(=O)(=O)CF 453, C-H in Cc1ccccc1 375; ΔH 921 - 828 = 93 kJ/mol

N#CCNS(=O)(=O)CN + C -> CS(=O)(=O)CN + N#CCN; broken S-N in N#CCNS(=O)(=O)CN 302, C-H in C 438; formed S-C in CS(=O)(=O)CN 290, N-H in N#CCN 430; ΔH 740 - 720 = 20 kJ/mol